Calculated positions (Å) and forces (meV/Å, ±9), one bond to hydrogen stretched or pressed. Atoms in the order of the SMILES, hydrogens last

molecule                             bond     relaxed length (Å)  length (Å)  force on H, away from its neighbour (meV/Å)  energy above the relaxed shape (meV)
C=C[C@H](C[C@@H](C=C)C(=O)OC)C(N)=O  N13–H29  1.005               1.206       -5055                                        624
C=C[C@H](S/C=C\c1cccs1)C(=C)C        C13–H25  1.081               0.994       3906                                         156
N/C=C\[C@H](F)C=O                    C6–H13   1.101               1.322       -3580                                        488

# C=C[C@H](C[C@@H](C=C)C(=O)OC)C(N)=O

atom x y z Fx Fy Fz
C1 0.383 -1.491 3.240 -31 8 23
C2 1.284 -1.308 2.279 37 -8 -46
C3 1.002 -0.836 0.879 61 79 7
C4 -0.475 -0.545 0.618 -26 -30 -18
C5 -0.761 0.022 -0.786 31 4 -9
C6 -2.233 0.221 -0.987 -14 10 22
C7 -2.934 -0.418 -1.921 -19 -7 -11
C8 0.026 1.302 -0.965 -16 -25 -18
O9 1.113 1.373 -1.493 28 3 -4
O10 -0.587 2.357 -0.422 -5 43 15
C11 0.140 3.591 -0.512 -17 -12 7
C12 1.489 -1.895 -0.115 61 -260 -280
N13 2.258 -1.422 -1.132 1103 -3037 -3296
O14 1.205 -3.070 0.011 -38 -9 74
H15 -0.673 -1.319 3.086 14 0 2
H16 0.687 -1.832 4.218 2 -6 2
H17 2.328 -1.516 2.490 -20 2 -7
H18 1.586 0.075 0.713 -16 -11 13
H19 -0.841 0.163 1.363 -2 10 9
H20 -1.044 -1.468 0.727 6 -1 -4
H21 -0.385 -0.672 -1.538 -4 7 10
H22 -2.727 0.906 -0.309 7 -2 -7
H23 -3.999 -0.272 -2.022 11 1 3
H24 -2.459 -1.108 -2.606 3 -3 -2
H25 -0.498 4.336 -0.052 6 -8 -8
H26 1.084 3.510 0.020 8 -3 1
H27 0.334 3.835 -1.553 -3 2 1
H28 2.222 -0.441 -1.363 9 5 -173
H29 2.517 -2.204 -2.013 -1175 3247 3693

# C=C[C@H](S/C=C\c1cccs1)C(=C)C

atom x y z Fx Fy Fz
C1 2.717 -0.624 -1.211 5 46 4
C2 2.558 0.689 -1.065 3 -58 -14
C3 1.545 1.390 -0.204 3 3 35
S4 0.451 0.269 0.739 6 5 9
C5 -0.522 -0.388 -0.545 -25 -20 -9
C6 -1.404 -1.399 -0.435 12 11 23
C7 -1.738 -2.171 0.745 6 9 -26
C8 -1.363 -2.036 2.064 9 10 18
C9 -1.928 -3.030 2.904 5 -2 9
C10 -2.725 -3.907 2.224 -15 -18 -1
S11 -2.792 -3.528 0.560 3 2 -1
C12 0.746 2.445 -0.930 57 -79 -42
C13 0.635 2.451 -2.262 2044 -2646 1765
C14 0.080 3.473 -0.066 -10 16 -5
H15 2.082 -1.336 -0.703 -9 -7 4
H16 3.500 -1.011 -1.847 2 0 -1
H17 3.218 1.364 -1.599 4 11 -6
H18 2.082 1.889 0.610 -1 2 6
H19 -0.393 0.097 -1.503 0 -2 4
H20 -1.929 -1.672 -1.342 -3 1 -10
H21 -0.717 -1.252 2.425 -3 -6 -7
H22 -1.753 -3.089 3.967 1 0 -2
H23 -3.272 -4.749 2.613 5 9 0
H24 1.125 1.709 -2.877 24 -28 55
H25 0.097 3.149 -2.722 -2117 2743 -1804
H26 0.826 4.036 0.498 -9 -2 -3
H27 -0.581 2.997 0.659 2 4 -9
H28 -0.500 4.171 -0.664 6 -5 9

# N/C=C\[C@H](F)C=O

atom x y z Fx Fy Fz
N1 1.320 1.294 -0.127 14 22 -12
C2 1.443 -0.065 0.075 -39 3 21
C3 0.442 -0.885 0.430 -8 23 -7
C4 -0.955 -0.395 0.651 -113 -349 -25
F5 -1.704 -1.380 1.272 68 73 5
C6 -1.584 -0.091 -0.687 -1543 -1766 -1756
O7 -1.452 0.982 -1.229 -140 -679 199
H8 0.429 1.621 -0.470 14 3 0
H9 2.102 1.739 -0.571 -16 -5 8
H10 2.443 -0.460 -0.020 24 -10 -6
H11 0.619 -1.939 0.571 -12 -5 -8
H12 -0.978 0.505 1.268 -31 30 -23
H13 -2.234 -1.091 -1.257 1780 2661 1605